# Calculated conformers (gas phase, atoms numbered as in the SMILES, hydrogens last, from a machine-learned potential, ±0.004 eV)

## CSc1cnc(C(N)=O)c(NCc2ccco2)c1

conformer: shape, relative energy (eV)
1: C1-S2-C3-C4 -173°; N5-C6-C7-N8 1°; C6-C7-N8-H23 -178°; C6-C10-N11-C12 -175°; C10-N11-C12-C13 -72°; hydrogen bond N11-H···O9 1.85 Å, 0.000
2: C1-S2-C3-C4 1°; N5-C6-C7-N8 -1°; C6-C7-N8-H23 1°; C6-C10-N11-C12 178°; C10-N11-C12-C13 -72°; hydrogen bond N11-H···O9 1.85 Å, 0.041
3: C1-S2-C3-C4 1°; N5-C6-C7-N8 1°; C6-C7-N8-H23 -180°; C6-C10-N11-C12 -174°; C10-N11-C12-C13 -77°; hydrogen bond N11-H···O9 1.85 Å, 0.041
4: C1-S2-C3-C4 -180°; N5-C6-C7-N8 -2°; C6-C7-N8-H23 2°; C6-C10-N11-C12 174°; C10-N11-C12-C13 177°; hydrogen bond N11-H···O9 1.84 Å, 0.074

## Cc1cccc2c(CO)c(CCC[C@H]3CCCNC3)nnc12

1: C6-C7-C8-O9 -64°; C7-C8-O9-H31 -57°; C7-C10-C11-C12 81°; C10-C11-C12-C13 63°; C11-C12-C13-C14 -176°; C13 on C14 equatorial, 0.000
2: C6-C7-C8-O9 78°; C7-C8-O9-H31 -50°; C7-C10-C11-C12 74°; C10-C11-C12-C13 56°; C11-C12-C13-C14 58°; C13 on C14 equatorial, 0.003
3: C6-C7-C8-O9 -63°; C7-C8-O9-H31 -55°; C7-C10-C11-C12 -80°; C10-C11-C12-C13 178°; C11-C12-C13-C14 172°; C13 on C14 equatorial, 0.019
4: C6-C7-C8-O9 -72°; C7-C8-O9-H31 180°; C7-C10-C11-C12 -72°; C10-C11-C12-C13 -59°; C11-C12-C13-C14 -173°; C13 on C14 equatorial, 0.052
5: C6-C7-C8-O9 71°; C7-C8-O9-H31 179°; C7-C10-C11-C12 -102°; C10-C11-C12-C13 68°; C11-C12-C13-C14 -179°; C13 on C14 equatorial, 0.062

## C#CC[C@H](C)c1cc(C(C)C)cnn1

1: C2-C3-C4-C5 -174°; C3-C4-C6-C7 -106°; C7-C8-C9-C10 -59°, 0.000
2: C2-C3-C4-C5 -174°; C3-C4-C6-C7 -108°; C7-C8-C9-C10 119°, 0.009
3: C2-C3-C4-C5 62°; C3-C4-C6-C7 92°; C7-C8-C9-C10 -80°, 0.012
4: C2-C3-C4-C5 -64°; C3-C4-C6-C7 -129°; C7-C8-C9-C10 -63°, 0.018
5: C2-C3-C4-C5 -65°; C3-C4-C6-C7 -128°; C7-C8-C9-C10 -118°, 0.023

## CC(=O)O[C@H](C[C@H]1CO1)c1ccc([N+](=O)[O-])cc1

1: C1-C2-O4-C5 -177°; C2-O4-C5-C6 -162°; O4-C5-C6-C7 180°; C5-C6-C7-C8 -136°; O4-C5-C10-C11 -137°, 0.000
2: C1-C2-O4-C5 173°; C2-O4-C5-C6 -94°; O4-C5-C6-C7 60°; C5-C6-C7-C8 -149°; O4-C5-C10-C11 -145°, 0.007
3: C1-C2-O4-C5 -178°; C2-O4-C5-C6 -82°; O4-C5-C6-C7 -176°; C5-C6-C7-C8 -130°; O4-C5-C10-C11 -148°, 0.020
4: C1-C2-O4-C5 180°; C2-O4-C5-C6 -84°; O4-C5-C6-C7 177°; C5-C6-C7-C8 92°; O4-C5-C10-C11 44°, 0.048
5: C1-C2-O4-C5 -176°; C2-O4-C5-C6 -159°; O4-C5-C6-C7 -61°; C5-C6-C7-C8 -152°; O4-C5-C10-C11 -149°, 0.054